Calculated reaction thermochemistry (isolated molecules, 298.15 K, machine-learned potential, ±0.03 eV):

| reaction | type | ΔH (eV) |
| --- | --- | --- |
| COC(=O)c1ccc(OC)s1 + C ⇌ COC=O + COc1ccc(C)s1 | exchange of groups with methane | 0.475 |
| COC(=O)c1ccc(S)s1 + O ⇌ CO + O=C(O)c1ccc(S)s1 | hydrolysis of the C(=O)-O bond | 0.229 |
| COC(=O)c1ccc(SC)s1 + ClCl ⇌ COC(=O)c1cc(Cl)c(SC)s1 + Cl | chlorination of the aromatic ring | -1.200 |
| COC(=O)c1ccc([N+](=O)[O-])s1 + ClCl ⇌ COC(=O)c1cc(Cl)c([N+](=O)[O-])s1 + Cl | chlorination of the aromatic ring | -0.999 |
| COC(=O)c1ccc([SiH3])s1 + O[N+](=O)[O-] ⇌ COC(=O)c1cc([N+](=O)[O-])c([SiH3])s1 + O | nitration of the aromatic ring with nitric acid | -1.333 |
| COCc1ccc(-c2ccccc2)s1 + ClCl ⇌ COCc1ccc(-c2cccc(Cl)c2)s1 + Cl | chlorination of the aromatic ring | -1.275 |